# Calculated acidities (gas phase, 298.15 K, ±2 kJ/mol)

## CC(=O)c1cocc1F

| ion formed | atom | deprotonation enthalpy (kJ/mol) |
| --- | --- | --- |
| [CH2-]C(=O)c1cocc1F | C | 1505.8 |

## CC(C)CC(=O)CCc1ccccc1

| ion formed | atom | deprotonation enthalpy (kJ/mol) |
| --- | --- | --- |
| CC(C)CC(=O)[CH-]Cc1ccccc1 | C | 1502.5 |
| CC(C)[CH-]C(=O)CCc1ccccc1 | C | 1508.1 |